Computed reaction energies (gas phase, 298.15 K, ±0.04 eV)

{"reaction": "N=Cc1ccc(C(F)(F)F)cc1 + nitric acid (O[N+](=O)[O-]) -> N=Cc1ccc(C(F)(F)F)cc1[N+](=O)[O-] + water (O)", "type": "nitration of the aromatic ring with nitric acid", "reaction_enthalpy_ev": -1.049, "delta_g_ev": -0.982}
{"reaction": "N=Cc1ccc(C(F)(F)F)cc1 + chlorine (ClCl) -> N=Cc1ccc(C(F)(F)F)cc1Cl + hydrogen chloride (Cl)", "type": "chlorination of the aromatic ring", "reaction_enthalpy_ev": -1.187, "delta_g_ev": -1.167}
{"reaction": "O=[N+]([O-])c1cccc(C=CCC2CC2)c1 + methane (C) -> methylcyclopropane (CC1CC1) + CC=Cc1cccc([N+](=O)[O-])c1", "type": "exchange of groups with methane", "reaction_enthalpy_ev": 0.122, "delta_g_ev": 0.017}
{"reaction": "O=[N+]([O-])c1cccc(C=CCC2CC2)c1 + hydrogen bromide (Br) -> O=[N+]([O-])c1cccc(CC(Br)CC2CC2)c1", "type": "addition of hydrogen bromide to the C=C bond", "reaction_enthalpy_ev": -0.676, "delta_g_ev": -0.174}
{"reaction": "C[Si](C)(C)c1onnc1C(=O)Oc1ccc(C=NO)nn1 + chlorine (ClCl) -> C[Si](C)(C)c1onnc1C(=O)Oc1nnc(C=NO)cc1Cl + hydrogen chloride (Cl)", "type": "chlorination of the aromatic ring", "reaction_enthalpy_ev": -1.164, "delta_g_ev": -1.127}
{"reaction": "C[Si](C)(C)c1onnc1C(=O)Oc1ccc(C=NO)nn1 + water (O) -> C[Si](C)(C)c1onnc1C(=O)O + ON=Cc1ccc(O)nn1", "type": "hydrolysis of the C(=O)-O bond", "reaction_enthalpy_ev": -0.350, "delta_g_ev": -0.448}